Electron affinities of radicals (calculated, gas phase, 298.15 K, machine-learned potential, ±0.019 eV)

| radical | anion | electron affinity (eV) |
| --- | --- | --- |
| FN1CCC([S])C1 | FN1CCC([S-])C1 | 2.414 |